# Computed conformers of CO[C@@H]1CCC[C@@]1(Br)CNc1ccnnc1 (isolated molecules, atoms numbered as in the SMILES, hydrogens last, ±0.4 kJ/mol)

{"conformer": "1", "shape": "C1-O2-C3-C4 -68°; C6-C7-C9-N10 58°; C7-C9-N10-C11 104°; C9-N10-C11-C12 -16°", "energy_above_the_lowest_kj_per_mol": 0.00}
{"conformer": "2", "shape": "C1-O2-C3-C4 -67°; C6-C7-C9-N10 176°; C7-C9-N10-C11 178°; C9-N10-C11-C12 -8°; hydrogen bond N10-H···O2 2.08 Å", "energy_above_the_lowest_kj_per_mol": 1.83}
{"conformer": "3", "shape": "C1-O2-C3-C4 -70°; C6-C7-C9-N10 56°; C7-C9-N10-C11 102°; C9-N10-C11-C12 168°", "energy_above_the_lowest_kj_per_mol": 3.04}
{"conformer": "4", "shape": "C1-O2-C3-C4 -67°; C6-C7-C9-N10 -60°; C7-C9-N10-C11 178°; C9-N10-C11-C12 -15°", "energy_above_the_lowest_kj_per_mol": 4.90}